# Tautomers (calculated, isolated molecules, 298.15 K, ±1.2 to 3 kJ/mol)

{"tautomer_a": "CSCC(C)=O", "tautomer_b": "C=C(O)CSC", "delta_h_a_to_b_kj_per_mol": 43.2, "delta_g_a_to_b_kj_per_mol": 46.8}
{"tautomer_a": "CSCC(C)=O", "tautomer_b": "CSC=C(C)O", "delta_h_a_to_b_kj_per_mol": 24.8, "delta_g_a_to_b_kj_per_mol": 26.8}
{"tautomer_a": "C[Si](C)(C)CC(=O)CCC(=O)O", "tautomer_b": "C[Si](C)(C)CC(O)=CCC(=O)O", "delta_h_a_to_b_kj_per_mol": 53.2, "delta_g_a_to_b_kj_per_mol": 53.3}
{"tautomer_a": "C[Si](C)(C)CC(=O)CCC(=O)O", "tautomer_b": "C[Si](C)(C)C=C(O)CCC(=O)O", "delta_h_a_to_b_kj_per_mol": 51.2, "delta_g_a_to_b_kj_per_mol": 51.6}
{"tautomer_a": "C[Si](C)(C)CC(=O)CCC(=O)O", "tautomer_b": "C[Si](C)(C)CC(O)=CC=C(O)O", "delta_h_a_to_b_kj_per_mol": 144.2, "delta_g_a_to_b_kj_per_mol": 142.3}
{"tautomer_a": "C[Si](C)(C)CC(=O)CCC(=O)O", "tautomer_b": "C[Si](C)(C)CC(=O)CC=C(O)O", "delta_h_a_to_b_kj_per_mol": 95.4, "delta_g_a_to_b_kj_per_mol": 97.1}
{"tautomer_a": "C[Si](C)(C)CC(=O)CCO", "tautomer_b": "C[Si](C)(C)C=C(O)CCO", "delta_h_a_to_b_kj_per_mol": 50.8, "delta_g_a_to_b_kj_per_mol": 49.8}
{"tautomer_a": "C[Si](C)(C)CC(=O)CCO", "tautomer_b": "C[Si](C)(C)CC(O)=CCO", "delta_h_a_to_b_kj_per_mol": 51.1, "delta_g_a_to_b_kj_per_mol": 50.2}
{"tautomer_a": "C[Si](C)(C)CC(=O)Cc1cccs1", "tautomer_b": "C[Si](C)(C)CC(O)=Cc1cccs1", "delta_h_a_to_b_kj_per_mol": 32.0, "delta_g_a_to_b_kj_per_mol": 30.8}
{"tautomer_a": "C[Si](C)(C)CC(=O)Cc1cccs1", "tautomer_b": "C[Si](C)(C)C=C(O)Cc1cccs1", "delta_h_a_to_b_kj_per_mol": 46.3, "delta_g_a_to_b_kj_per_mol": 45.0}
{"tautomer_a": "Cc1ccc(CC(=O)CC2CCC2)cc1", "tautomer_b": "Cc1ccc(C=C(O)CC2CCC2)cc1", "delta_h_a_to_b_kj_per_mol": 32.3, "delta_g_a_to_b_kj_per_mol": 33.1}
{"tautomer_a": "Cc1ccc(CC(=O)CC2CCC2)cc1", "tautomer_b": "Cc1ccc(CC(O)=CC2CCC2)cc1", "delta_h_a_to_b_kj_per_mol": 44.3, "delta_g_a_to_b_kj_per_mol": 44.0}
{"tautomer_a": "N#CCC(=O)CBr", "tautomer_b": "N#CCC(O)=CBr", "delta_h_a_to_b_kj_per_mol": 25.2, "delta_g_a_to_b_kj_per_mol": 26.8}
{"tautomer_a": "N#CCC(=O)CBr", "tautomer_b": "N#CC=C(O)CBr", "delta_h_a_to_b_kj_per_mol": 13.0, "delta_g_a_to_b_kj_per_mol": 14.2}
{"tautomer_a": "N#CCC(=O)CC(=O)OO", "tautomer_b": "N#CCC(O)=CC(=O)OO", "delta_h_a_to_b_kj_per_mol": -3.3, "delta_g_a_to_b_kj_per_mol": 0.3}
{"tautomer_a": "N#CCC(=O)CC(=O)OO", "tautomer_b": "N#CC=C(O)C=C(O)OO", "delta_h_a_to_b_kj_per_mol": 100.2, "delta_g_a_to_b_kj_per_mol": 100.1}
{"tautomer_a": "N#CCC(=O)CC(=O)OO", "tautomer_b": "N#CC=C(O)CC(=O)OO", "delta_h_a_to_b_kj_per_mol": 14.8, "delta_g_a_to_b_kj_per_mol": 15.8}
{"tautomer_a": "N#CCC(=O)CCO", "tautomer_b": "N#CC=C(O)CCO", "delta_h_a_to_b_kj_per_mol": 14.3, "delta_g_a_to_b_kj_per_mol": 17.1}
{"tautomer_a": "N#CCC(=O)CCO", "tautomer_b": "N#CCC(O)=CCO", "delta_h_a_to_b_kj_per_mol": 34.6, "delta_g_a_to_b_kj_per_mol": 34.1}
{"tautomer_a": "N#CCC(=O)CF", "tautomer_b": "N#CCC(O)=CF", "delta_h_a_to_b_kj_per_mol": 30.7, "delta_g_a_to_b_kj_per_mol": 33.8}
{"tautomer_a": "N#CCC(=O)CF", "tautomer_b": "N#CC=C(O)CF", "delta_h_a_to_b_kj_per_mol": 8.5, "delta_g_a_to_b_kj_per_mol": 11.8}
{"tautomer_a": "N#CCC(=O)CS", "tautomer_b": "N#CC=C(O)CS", "delta_h_a_to_b_kj_per_mol": 15.3, "delta_g_a_to_b_kj_per_mol": 16.5}
{"tautomer_a": "N#CCC(=O)CS", "tautomer_b": "N#CCC(O)=CS", "delta_h_a_to_b_kj_per_mol": 25.6, "delta_g_a_to_b_kj_per_mol": 27.0}
{"tautomer_a": "N#CCC(=O)CS", "tautomer_b": "N#CCC(O)C=S", "delta_h_a_to_b_kj_per_mol": 47.3, "delta_g_a_to_b_kj_per_mol": 50.0}
{"tautomer_a": "N#CCCC(=O)Cc1ccc(C(F)(F)F)cc1", "tautomer_b": "N#CCCC(O)=Cc1ccc(C(F)(F)F)cc1", "delta_h_a_to_b_kj_per_mol": 29.1, "delta_g_a_to_b_kj_per_mol": 31.6}
{"tautomer_a": "N#CCCC(=O)Cc1ccc(C(F)(F)F)cc1", "tautomer_b": "N#CCC=C(O)Cc1ccc(C(F)(F)F)cc1", "delta_h_a_to_b_kj_per_mol": 44.1, "delta_g_a_to_b_kj_per_mol": 45.0}
{"tautomer_a": "N#Cc1ccc(CC(=O)CBr)cc1", "tautomer_b": "N#Cc1ccc(CC(O)=CBr)cc1", "delta_h_a_to_b_kj_per_mol": 28.7, "delta_g_a_to_b_kj_per_mol": 30.1}
{"tautomer_a": "N#Cc1ccc(CC(=O)CBr)cc1", "tautomer_b": "N#Cc1ccc(C=C(O)CBr)cc1", "delta_h_a_to_b_kj_per_mol": 20.8, "delta_g_a_to_b_kj_per_mol": 22.5}